# Bond strengths of CC=NCCC (calculated, isolated molecules, 298.15 K, ±0.4 kcal/mol)

| bond | radicals formed | bond dissociation enthalpy (kcal/mol) |
| --- | --- | --- |
| C-H | [CH2]CCN=CC + hydrogen atom ([H]) | 101.7 |
| C-H | C[CH]CN=CC + hydrogen atom ([H]) | 100.0 |
| C-H | C[C]=NCCC + hydrogen atom ([H]) | 96.8 |
| C-H | [CH2]C=NCCC + hydrogen atom ([H]) | 91.0 |
| C-C | methyl radical ([CH3]) + [CH]=NCCC | 90.8 |
| C-C | [CH2]CN=CC + methyl radical ([CH3]) | 90.3 |
| C-H | CC=N[CH]CC + hydrogen atom ([H]) | 86.7 |
| C-C | [CH2]N=CC + ethyl radical ([CH2]C) | 77.9 |
| C-N | CC=[N] + [CH2]CC | 75.4 |